Computed reaction energies (gas phase, 298.15 K, ±3 kJ/mol)

reaction	type	reaction enthalpy (kJ/mol)
CCC(N)C(=O)OCC#N + water, O = CCC(N)C(=O)O + N#CCO	hydrolysis of the C(=O)-O bond	10.9
CCC(N)C(=O)OCC#N + chlorine, ClCl = N#CCOC(=O)C(N)CCCl + hydrogen chloride, Cl	chlorination of a saturated carbon	-116.2
CC(C)C1C(=O)OCC1CC(=O)O = CC(C)C1C(=O)OCC1C + carbon dioxide, O=C=O	loss of carbon dioxide	-29.2
CC(C)C1C(=O)OCC1CC(=O)O + methane, C = CCC1COC(=O)C1C(C)C + formic acid, O=CO	exchange of groups with methane	40.0
O=CC1CC(S)CO1 + hydrogen, [H][H] = OCC1CC(S)CO1	hydrogenation of the C=O bond	-85.4
O=CC1CC(S)CO1 + hydrogen cyanide, C#N = N#CC(O)C1CC(S)CO1	addition of hydrogen cyanide to the carbonyl group	-69.3
C=Cc1cc2ccc(C(C)(C)C)cc2o1 + nitric acid, O[N+](=O)[O-] = C=Cc1cc2cc([N+](=O)[O-])c(C(C)(C)C)cc2o1 + water, O	nitration of the aromatic ring with nitric acid	-97.8
C=Cc1cc2ccc(C(C)(C)C)cc2o1 + hydrogen chloride, Cl = CC(Cl)c1cc2ccc(C(C)(C)C)cc2o1	addition of hydrogen chloride to the C=C bond	-50.0
CC(=O)COC(=N)Cc1ccco1 + chlorine, ClCl = CC(=O)COC(=N)Cc1cc(Cl)co1 + hydrogen chloride, Cl	chlorination of the aromatic ring	-108.0
CC(=O)COC(=N)Cc1ccco1 + water, O = CC(O)(O)COC(=N)Cc1ccco1	hydration of the carbonyl group	-32.1
O=S(=O)(O)OCc1ccncc1 + chlorine, ClCl = O=S(=O)(O)OCc1ccncc1Cl + hydrogen chloride, Cl	chlorination of the aromatic ring	-119.9
O=S(=O)(O)OCc1ccncc1 + nitric acid, O[N+](=O)[O-] = O=[N+]([O-])c1cc(COS(=O)(=O)O)ccn1 + water, O	nitration of the aromatic ring with nitric acid	-115.9
C#Cc1ccnc(C=C)c1 + hydrogen chloride, Cl = C#Cc1ccnc(CCCl)c1	addition of hydrogen chloride to the C=C bond	-55.9
C#Cc1ccnc(C=C)c1 + water, O = C#Cc1ccnc(C(C)O)c1	addition of water to the C=C bond	-47.7